Enthalpies of isomers (computed, gas phase, 298.15 K)

C8H13NO3 (±0.2 kcal/mol):

isomer: relative enthalpy (kcal/mol)
C=C[C@@H](N/C=C/C(=O)OC)OC: 3.7
C=C[C@@H](N/C=C\C(=O)OC)OC: 0.0

C7H9F3O3 (±0.2 kcal/mol):

CCC(=O)/C=C/[C@@H](O)OC(F)(F)F: 0.0
CCC(=O)/C=C\[C@@H](O)OC(F)(F)F: 0.5

C7H11NO (±0.19 kcal/mol):

C=CC/C(=N/O)C(=C)C: 4.3
C=CC/C(=N\O)C(=C)C: 0.0

C7H11F3N2O (±0.2 kcal/mol):

O/N=C/[C@@H]1CCNC[C@H]1C(F)(F)F: 0.0
O/N=C\[C@@H]1CCNC[C@H]1C(F)(F)F: 0.2
O/N=C/[C@@H]1CCNC[C@@H]1C(F)(F)F: 2.3
O/N=C\[C@@H]1CCNC[C@@H]1C(F)(F)F: 1.6

C13H13NO (±0.2 kcal/mol):

C#CCCC(=O)/N=C\c1ccc(C)cc1: 3.1
C#CCCC(=O)/N=C/c1ccc(C)cc1: 0.0

C5H6BrN11O2 (±0.3 kcal/mol):

CN(c1nn[nH]n1)c1nnnn1/C(Br)=N\OC(N)=O: 1.3
CN(c1nn[nH]n1)c1nnnn1/C(Br)=N/OC(N)=O: 0.0

C17H28O3S (±0.9 kcal/mol):

CC(C)(C)[C@@H]1C[C@H](C(=O)O[C@@H]2CCCCS2)CC[C@@H]1C=O: 0.0
Cc1cc(CCO)cc([C@@H](CC(C)C)[C@@H](C)S(C)(=O)=O)c1: 9.2

C13H19N5S (±0.3 kcal/mol):

CSc1ccnc(/N=C/N2[C@@H](N)C[C@H]3CCC[C@@H]32)n1: 9.5
CSc1ccnc(/N=C/N2[C@@H](N)C[C@@H]3CCC[C@@H]32)n1: 0.0
CSc1ccnc(/N=C\N2[C@@H](N)C[C@@H]3CCC[C@@H]32)n1: 6.0
CSc1ccnc(/N=C/N2[C@@H]3CCC[C@@H]3C[C@@H]2N)n1: 0.6